## Computed bond dissociation enthalpy by substituent (isolated molecules, 298.15 K, from a machine-learned potential, ±0.5 kcal/mol)

substituent: molecule, product, bond dissociation enthalpy (kcal/mol)
ethynyl: C#CC(N)(C#N)CO, C#C[C](N)CO + [C]#N, 96.7
isopropenyl: C=C(C)C(N)(C#N)CO, C=C(C)[C](N)CO + [C]#N, 98.8
4-chlorophenyl: N#CC(N)(CO)c1ccc(Cl)cc1, [C]#N + N[C](CO)c1ccc(Cl)cc1, 101.6
trifluoromethyl: N#CC(N)(CO)C(F)(F)F, [C]#N + N[C](CO)C(F)(F)F, 105.7
bromo: N#CC(N)(Br)CO, [C]#N + N[C](Br)CO, 108.6
2-oxopropyl: CC(=O)CC(N)(C#N)CO, CC(=O)C[C](N)CO + [C]#N, 111.5
methyl: CC(N)(C#N)CO, C[C](N)CO + [C]#N, 112.9
H: N#CC(N)CO, [C]#N + N[CH]CO, 112.9

methoxy: COCOC(=O)CSC, COCO[C]=O + [CH2]SC, 84.3
cyclopropyl: CSCC(=O)OCC1CC1, [CH2]SC + O=[C]OCC1CC1, 84.4
fluoro: CSCC(=O)OCF, [CH2]SC + O=[C]OCF, 84.9
H: COC(=O)CSC, CO[C]=O + [CH2]SC, 84.9
isopropyl: CSCC(=O)OCC(C)C, [CH2]SC + CC(C)CO[C]=O, 85.1
tert-butyl: CSCC(=O)OCC(C)(C)C, [CH2]SC + CC(C)(C)CO[C]=O, 85.2
phenyl: CSCC(=O)OCc1ccccc1, [CH2]SC + O=[C]OCc1ccccc1, 85.3
acetamido: CSCC(=O)OCNC(C)=O, [CH2]SC + CC(=O)NCO[C]=O, 85.4
mercapto: CSCC(=O)OCS, [CH2]SC + O=[C]OCS, 85.6
hydroxy: CSCC(=O)OCO, [CH2]SC + O=[C]OCO, 85.8
methylthio: CSCOC(=O)CSC, CSCO[C]=O + [CH2]SC, 85.8
acetyl: CSCC(=O)OCC(C)=O, [CH2]SC + CC(=O)CO[C]=O, 86.6